# Calculated reaction enthalpies from bond strengths (gas phase, 298.15 K, bond dissociation enthalpies in kcal/mol, machine-learned potential, ±0.5 kcal/mol)

C=CCC(=O)NCC + S (hydrogen sulfide) → C=CCC(=O)NCS + C (methane): ΔH -0.1 kcal/mol
  broken: C-C in C=CCC(=O)NCC 82.6, S-H in S (hydrogen sulfide) 90.9
  formed: C-S in C=CCC(=O)NCS 68.9, C-H in C (methane) 104.7

C=CCC(=O)NCC(=O)O + O (water) → OO (hydrogen peroxide) + C=CCC(=O)NCC=O: ΔH 87.2 kcal/mol
  broken: O-C in C=CCC(=O)NCC(=O)O 110.7, O-H in O (water) 118.6
  formed: O-O in OO (hydrogen peroxide) 50.1, C-H in C=CCC(=O)NCC=O 92.0

C=CCC(=O)NCC(=O)OC + CCl (chloromethane) → CNCC(=O)OC + C=CCC(=O)Cl: ΔH 14.7 kcal/mol
  broken: N-C in C=CCC(=O)NCC(=O)OC 97.1, C-Cl in CCl (chloromethane) 83.6
  formed: N-C in CNCC(=O)OC 81.8, C-Cl in C=CCC(=O)Cl 84.2

C=CCC(=O)NCC(C)C + C (methane) → C=C(C)CC(=O)NCC(C)C + [H][H] (hydrogen): ΔH 7.5 kcal/mol
  broken: C-H in C=CCC(=O)NCC(C)C 108.1, C-H in C (methane) 104.7
  formed: C-C in C=C(C)CC(=O)NCC(C)C 101.2, H-H in [H][H] (hydrogen) 104.1